Bond lengths and angles, computed (isolated molecules, atoms numbered as in the SMILES, hydrogens last)

C#CCc1ccc(Cl)[nH]1:

| bond | length (Å) |
| --- | --- |
| C1#C2 | 1.205 |
| C2-C3 | 1.463 |
| C3-C4 | 1.499 |
| C4:C5 | 1.373 |
| C5:C6 | 1.425 |
| C6:C7 | 1.368 |
| C7-Cl8 | 1.707 |
| C7:N9 | 1.365 |
| N9:C4 | 1.371 |

| angle | value (degrees) |
| --- | --- |
| C1-C2-C3 | 177.4 |
| C2-C3-C4 | 112.4 |
| C3-C4-C5 | 131.0 |
| C3-C4-N9 | 121.3 |
| C5-C4-N9 | 107.7 |
| C4-C5-C6 | 107.9 |
| C5-C6-C7 | 106.2 |
| C6-C7-Cl8 | 130.6 |
| C6-C7-N9 | 109.1 |
| Cl8-C7-N9 | 120.3 |
| C7-N9-C4 | 109.1 |

C/N=C(\Cc1ccc(N)cc1)Oc1ccccc1:

| bond | length (Å) |
| --- | --- |
| C1-N2 | 1.447 |
| N2=C3 | 1.260 |
| C3-C4 | 1.506 |
| C4-C5 | 1.510 |
| C5:C6 | 1.396 |
| C6:C7 | 1.387 |
| C7:C8 | 1.397 |
| C8-N9 | 1.398 |
| C8:C10 | 1.394 |
| C10:C11 | 1.389 |
| C3-O12 | 1.371 |
| O12-C13 | 1.388 |
| C13:C14 | 1.384 |
| C14:C15 | 1.392 |
| C15:C16 | 1.390 |
| C16:C17 | 1.392 |
| C17:C18 | 1.388 |
| C11:C5 | 1.392 |
| C18:C13 | 1.387 |

| angle | value (degrees) |
| --- | --- |
| C1-N2-C3 | 120.3 |
| N2-C3-C4 | 130.7 |
| N2-C3-O12 | 120.3 |
| C4-C3-O12 | 109.0 |
| C3-C4-C5 | 110.0 |
| C4-C5-C6 | 120.7 |
| C4-C5-C11 | 121.2 |
| C6-C5-C11 | 118.0 |
| C5-C6-C7 | 121.1 |
| C6-C7-C8 | 120.6 |
| C7-C8-N9 | 120.6 |
| C7-C8-C10 | 118.6 |
| N9-C8-C10 | 120.8 |
| C8-C10-C11 | 120.4 |

O[C@H](c1ccco1)[C@H]1CN1:

| bond | length (Å) |
| --- | --- |
| O1-C2 | 1.405 |
| C2-C3 | 1.496 |
| C3:C4 | 1.354 |
| C4:C5 | 1.435 |
| C5:C6 | 1.353 |
| C6:O7 | 1.364 |
| C2-C8 | 1.518 |
| C8-C9 | 1.473 |
| C9-N10 | 1.476 |
| O7:C3 | 1.364 |
| N10-C8 | 1.467 |

| angle | value (degrees) |
| --- | --- |
| O1-C2-C3 | 110.2 |
| O1-C2-C8 | 110.6 |
| C3-C2-C8 | 110.4 |
| C2-C3-C4 | 133.1 |
| C2-C3-O7 | 116.4 |
| C4-C3-O7 | 110.5 |
| C3-C4-C5 | 106.1 |
| C4-C5-C6 | 106.2 |
| C5-C6-O7 | 110.5 |
| C6-O7-C3 | 106.6 |
| C2-C8-C9 | 120.7 |
| C2-C8-N10 | 113.0 |
| C9-C8-N10 | 60.3 |
| C8-C9-N10 | 59.7 |